## Calculated conformers of CC(=O)C[C@@H]1O[C@H]1[S@@](C)=O (gas phase, atoms numbered as in the SMILES, hydrogens last, from a machine-learned potential, ±0.1 kcal/mol)

| conformer | shape | ΔE (kcal/mol) |
| --- | --- | --- |
| 1 | C1-C2-C4-C5 177°; C2-C4-C5-O6 157°; O6-C7-S8-C9 159° | 0.00 |
| 2 | C1-C2-C4-C5 166°; C2-C4-C5-O6 150°; O6-C7-S8-C9 -60° | 0.06 |
| 3 | C1-C2-C4-C5 49°; C2-C4-C5-O6 -82°; O6-C7-S8-C9 -59° | 0.26 |
| 4 | C1-C2-C4-C5 95°; C2-C4-C5-O6 149°; O6-C7-S8-C9 -58° | 0.57 |
| 5 | C1-C2-C4-C5 121°; C2-C4-C5-O6 147°; O6-C7-S8-C9 -58° | 0.67 |